# Isomers (calculated, gas phase, 298.15 K)

## C7H12ClNO (±0.2 kcal/mol)

isomer	relative enthalpy (kcal/mol)
CC(=O)N[C@@H]1CC[C@@H](Cl)C1	0.0
CC(=O)N[C@@H]1CC[C@H](Cl)C1	0.0

## C8H11NO (±0.5 kcal/mol)

isomer	relative enthalpy (kcal/mol)
CCc1cccc(CO)n1	0.0
CCc1ccncc1OC	12.2
c1cc2c([nH]1)OCCCC2	12.7
COc1cc2c([nH]1)CCC2	22.1
C=C[C@@H](CC=O)CCC#N	24.8
N#CCC[C@@H](C=O)C1CC1	30.2
C#CN1CC[C@@H](C)CC1=O	36.1
N#C/C(=C\CCO)C1CC1	40.6
C#C[C@@H]1C(=O)N[C@H]1C(C)C	43.6
N#CCCC=C=CCCO	43.7
C#CC[C@@H](C#N)CCCO	48.9
C#CC[C@@H](CC1CC1)N=O	112.3

## C6H5NO2 (±0.19 kcal/mol)

isomer	relative enthalpy (kcal/mol)
C=C(/C=C/C#N)C(=O)O	0.0
C=C(/C=C\C#N)C(=O)O	1.0

## C7H8F3NO (±0.2 kcal/mol)

isomer	relative enthalpy (kcal/mol)
CC(=O)N/C=C/C=C/C(F)(F)F	0.0
CC(=O)N/C=C\C=C\C(F)(F)F	1.0
CC(=O)N/C=C/C=C\C(F)(F)F	2.1
CC(=O)N/C=C\C=C/C(F)(F)F	4.2